Computed geometry (gas phase, Å, at the energy minimum)

**CSCOC(=N)Cc1cccs1, C8H11NOS2**

Rotational constants (GHz): 2.372, 0.259, 0.250

23
CSCOC(=N)Cc1cccs1 C8H11NOS2
C -2.3325 -3.5180 0.6765
S 1.3223 3.9754 -0.8213
H -0.9696 -4.8606 1.7635
H 2.8489 2.2680 -1.5599
H -0.3578 3.1088 0.5850
C -1.1468 -3.9799 1.1706
H 0.6185 -0.8573 -1.2746
C -2.1750 -2.3191 -0.0717
C 0.5928 2.7278 0.2165
H 3.5199 3.9035 -1.6809
H -2.9868 -1.7897 -0.5484
C -0.8764 -1.8941 -0.1368
H -3.2772 -4.0135 0.8364
H 1.2319 2.4981 1.0676
C -0.3455 -0.6681 -0.8006
S 0.1567 -2.9630 0.7291
H -1.0234 -0.3631 -1.5988
H -0.9005 -0.2527 1.6764
O 0.3807 1.5366 -0.5493
C 2.9429 3.2263 -1.0566
C -0.1781 0.5131 0.1289
H 3.4489 3.1023 -0.1016
N -0.4937 0.6193 1.3501

**COC(=O)c1ccncc1[N+](=O)[O-], C7H6N2O4**

Rotational constants (GHz): 1.179, 0.762, 0.512

19
COC(=O)c1ccncc1[N+](=O)[O-] C7H6N2O4
O -2.3213 -0.0518 0.4808
C 1.4244 -0.8206 -1.1298
C -0.3321 -1.1885 0.4059
C -0.6037 3.1119 0.4237
H -0.4067 -3.1549 1.2457
O -0.1821 1.7430 0.5251
H 1.9707 -0.1873 -1.8128
C 0.1183 -2.4893 0.5754
C 1.8086 -2.1384 -0.9092
N -1.5650 -0.7962 1.0866
H 2.6664 -2.5476 -1.4251
H -0.6624 3.4712 1.4436
O -1.7665 -1.2701 2.1937
H 0.1190 3.6842 -0.1507
C -0.0494 1.1201 -0.6446
O -0.1474 1.6363 -1.7250
N 1.1792 -2.9667 -0.0728
C 0.3253 -0.3155 -0.4500
H -1.5752 3.1600 -0.0606

**N[C@H]1CC[C@H]1F, C4H8FN**

Rotational constants (GHz): 4.752, 3.843, 2.595

14
N[C@H]1CC[C@H]1F C4H8FN
C -0.2535 0.1714 -0.7039
H 0.8768 -1.2143 -1.6383
H 1.1834 1.6760 0.2700
C 0.7853 0.6656 0.3344
H 0.5347 0.0707 -2.5751
H -0.5417 -1.6400 0.4672
H -0.8059 1.1548 1.7266
C -0.9303 -0.6239 0.4307
H -2.0162 -0.6524 0.4444
N 0.1495 -0.5530 -1.8787
H -0.8826 1.0128 -0.9962
C -0.2026 0.2950 1.4415
H 0.2320 -0.1580 2.3278
F 1.8710 -0.2048 0.3495

**O=CC[C@H](CS)c1ccc(Cl)cc1, C10H11ClOS**

Rotational constants (GHz): 1.138, 0.292, 0.257

24
O=CC[C@H](CS)c1ccc(Cl)cc1 C10H11ClOS
H -0.7143 0.5999 2.1739
H -1.0404 -0.6179 -2.1328
H 2.2406 -2.7277 0.8972
C 0.0312 3.4200 0.1283
S -2.7856 -0.2183 1.2696
C -0.5439 0.9378 0.0380
C 1.1416 -2.8947 -0.9342
C -1.3519 0.8838 1.3364
C -0.3154 -1.0713 -1.4699
C 0.0531 -0.4056 -0.3031
H -0.0657 -2.8231 -2.7008
O -1.1277 3.7270 -0.0108
C 0.9784 -1.0183 0.5446
C 1.5252 -2.2575 0.2389
C 0.2235 -2.3118 -1.7949
H 1.2467 1.9216 -0.6982
H -1.2280 1.2245 -0.7619
Cl 1.8205 -4.4382 -1.3245
H -2.1022 -1.3522 1.0737
H 1.1540 1.8782 1.0386
H 1.2812 -0.5288 1.4614
H -1.7699 1.8663 1.5475
C 0.5448 2.0061 0.1378
H 0.8042 4.2003 0.2452